Distorted molecules, calculated positions (Å) and forces (eV/Å, ±0.009). Atoms in the order of the SMILES, hydrogens last

CC[C@H]1CC[C@H]([SiH3])CC1:

Energy above the relaxed shape: 0.33 eV

27
positions, forces
C 0.42 -3.43 0.80 -0.36 0.33 -1.05
C -0.64 -2.53 0.13 2.26 1.63 -0.35
C -0.33 -1.00 0.34 0.56 -0.46 0.66
C 1.03 -0.55 -0.30 -1.56 -0.49 1.31
C 1.26 0.92 -0.08 1.19 1.12 0.14
C 0.11 1.77 -0.65 -0.02 0.52 1.59
Si 0.43 3.62 -0.39 0.64 -0.33 0.81
C -1.22 1.35 0.02 0.64 -0.25 0.32
C -1.49 -0.13 -0.19 0.77 -0.65 0.56
H 0.12 -4.48 0.67 0.18 0.02 0.13
H 1.40 -3.30 0.29 -0.46 -0.15 0.47
H 0.51 -3.20 1.86 0.10 -0.02 0.01
H -1.59 -2.68 0.55 -1.37 -0.52 0.35
H -0.65 -2.66 -0.97 -0.22 -0.36 0.36
H -0.23 -0.83 1.44 -0.15 -0.03 -0.58
H 0.93 -0.79 -1.34 0.33 -0.04 -0.82
H 1.83 -1.11 0.16 0.26 -0.28 -0.09
H 2.25 1.21 -0.55 -0.98 -0.16 0.41
H 1.38 1.14 1.02 -0.21 -0.33 -1.00
H 0.04 1.58 -1.70 -0.11 -0.17 -0.95
H 1.74 4.02 -0.99 -0.36 -0.04 0.06
H -0.66 4.42 -0.94 -0.24 0.22 -0.23
H 0.51 3.94 1.10 -0.06 -0.24 -0.76
H -1.18 1.57 1.12 0.04 -0.11 -0.64
H -2.04 1.90 -0.38 -0.51 0.58 -0.23
H -1.56 -0.36 -1.24 -0.32 0.16 -0.35
H -2.41 -0.43 0.31 -0.04 0.05 -0.13

O=C(O)/C=C(/C1CC1)C(F)(F)F:

Energy above the relaxed shape: 0.33 eV

19
positions, forces
O 1.04 -2.49 -1.39 0.31 -0.56 -0.38
C 1.53 -1.95 -0.44 -1.91 1.49 0.08
O 2.60 -2.31 0.22 1.89 -2.40 -0.29
C 0.97 -0.70 0.18 -0.80 -0.09 -0.68
C -0.29 -0.24 0.10 0.99 -0.91 1.08
C -0.73 1.05 0.67 -0.25 0.29 0.50
C 0.22 2.20 0.77 -0.16 -0.73 -0.79
C -0.81 2.21 -0.31 -1.26 0.36 1.73
C -1.39 -1.10 -0.41 -2.08 -0.48 -0.98
F -2.60 -0.68 0.04 0.42 0.02 0.46
F -1.34 -2.41 -0.08 0.43 0.76 -0.16
F -1.51 -0.99 -1.74 0.49 -0.35 -0.06
H 2.93 -3.17 -0.20 -0.55 1.60 0.73
H 1.67 -0.09 0.68 0.74 0.55 0.44
H -1.49 0.98 1.48 0.52 0.09 -0.97
H 1.21 2.02 0.44 0.88 -0.13 -0.23
H 0.17 2.84 1.60 -0.33 0.64 0.68
H -1.69 2.84 -0.16 0.37 -0.07 -0.32
H -0.53 2.00 -1.31 0.30 -0.09 -0.86

CP(C)/C=C\CCF:

Energy above the relaxed shape: 2.95 eV

20
positions, forces
C 0.09 -2.65 0.82 0.63 1.40 5.34
P 0.81 -0.97 0.60 1.06 -2.08 -2.18
C 1.92 -1.60 -0.88 -0.91 4.13 1.27
C -0.44 -0.30 -0.50 2.38 -8.61 -3.33
C -1.09 0.71 -0.30 -6.62 6.88 -1.91
C -0.83 1.68 0.62 0.44 5.22 7.87
C -0.43 3.10 0.13 0.44 -1.15 2.79
F -1.41 3.68 -0.55 -1.31 0.73 -1.51
H 0.91 -3.37 1.13 -1.07 1.24 0.79
H -0.29 -3.22 0.12 -1.86 -1.89 -5.01
H -0.87 -2.57 1.48 2.10 -0.35 -0.17
H 2.19 -0.65 -1.38 0.37 -0.42 0.17
H 2.76 -2.11 -0.58 1.87 -1.14 0.77
H 1.37 -2.11 -1.59 -1.48 -1.46 -1.23
H -0.92 -0.88 -1.36 1.39 -0.05 1.04
H -1.98 1.12 -0.88 1.19 -1.45 0.02
H -1.81 1.90 1.31 1.88 -0.55 -1.52
H -0.03 1.44 1.45 -1.22 0.15 -1.68
H 0.48 3.03 -0.39 1.04 -0.06 -1.55
H -0.18 3.76 0.98 -0.33 -0.54 0.02